**Geometry (computed, gas phase, Å, at the energy minimum)**

**OC[C@H]1C=C[C@@H](c2ccncc2)C=C1, C12H13NO**

Rotational constants (GHz): 1.434, 0.458, 0.404

27
C12H13NO
O 1.9453 -1.6800 -0.7807
C 2.6462 -0.6985 -1.5186
C 1.9652 0.6767 -1.4681
C 0.6112 0.6351 -2.1060
C -0.5271 0.8666 -1.4545
C -0.5999 1.2009 0.0066
C -1.3897 0.1601 0.7794
C -1.1975 -1.2025 0.5640
C -1.9221 -2.1115 1.3244
N -2.8087 -1.7649 2.2629
C -2.9891 -0.4573 2.4579
C -2.3124 0.5306 1.7514
C 0.7665 1.3660 0.6145
C 1.9036 1.1557 -0.0496
H 1.8365 -1.3466 0.1145
H 3.6754 -0.6031 -1.1576
H 2.6797 -1.0592 -2.5455
H 2.6110 1.3505 -2.0438
H 0.5777 0.3832 -3.1596
H -1.4715 0.7995 -1.9807
H -1.1376 2.1481 0.1239
H -0.5009 -1.5507 -0.1874
H -1.7859 -3.1743 1.1716
H -3.7131 -0.1850 3.2154
H -2.5109 1.5747 1.9560
H 0.7980 1.6821 1.6506
H 2.8502 1.3040 0.4591

**OC[C@H]1C=C[C@H](c2ccncc2)C=C1, C12H13NO**

Rotational constants (GHz): 2.161, 0.342, 0.332

27
C12H13NO
O -1.5116 -3.6121 0.1797
C -0.7383 -3.3627 1.3346
C -0.0830 -1.9758 1.3207
C 0.8494 -1.8307 0.1578
C 0.7221 -0.9050 -0.7911
C -0.3573 0.1411 -0.8026
C 0.2477 1.5317 -0.8269
C 0.0116 2.4187 -1.8695
C 0.5945 3.6820 -1.8316
N 1.3782 4.1082 -0.8409
C 1.5999 3.2478 0.1591
C 1.0672 1.9681 0.2111
C -1.2861 0.0030 0.3717
C -1.1428 -0.9158 1.3277
H -2.0739 -2.8462 0.0330
H 0.0290 -4.1352 1.3588
H -1.3462 -3.4593 2.2405
H 0.4909 -1.9090 2.2534
H 1.6561 -2.5511 0.0900
H 1.4317 -0.8708 -1.6086
H -0.9401 0.0343 -1.7240
H -0.6152 2.1362 -2.7050
H 0.4230 4.3841 -2.6377
H 2.2376 3.6049 0.9575
H 1.2871 1.3173 1.0471
H -2.0877 0.7290 0.4400
H -1.8440 -0.9324 2.1553

**CO[C@@H]1CC[C@@H]2CC[C@@H](Cl)C[C@@H]2CC1, C12H21ClO**

Rotational constants (GHz): 1.310, 0.332, 0.302

35
C12H21ClO
C -0.8482 -3.6586 1.0936
O -0.3099 -2.8233 0.0961
C -1.2710 -1.9700 -0.5132
C -0.5775 -1.3436 -1.7109
C 0.4833 -0.2933 -1.3890
C -0.1240 1.0060 -0.8397
C 0.5949 2.2608 -1.3454
C 1.9694 2.4454 -0.7184
C 1.8847 2.4913 0.7967
Cl 1.0562 4.0083 1.3255
C 1.1486 1.2806 1.3375
C -0.2166 1.0355 0.6938
C -0.8156 -0.2345 1.3147
C -1.8683 -0.9722 0.4878
H -0.0810 -4.3839 1.3506
H -1.7335 -4.1890 0.7276
H -1.1220 -3.1027 1.9944
H -2.0903 -2.5984 -0.8889
H -0.1293 -2.1605 -2.2786
H -1.3406 -0.8888 -2.3483
H 1.0240 -0.0703 -2.3118
H 1.2162 -0.7171 -0.6992
H -1.1455 1.0649 -1.2272
H -0.0126 3.1386 -1.1156
H 0.6881 2.2127 -2.4319
H 2.4503 3.3484 -1.0931
H 2.6148 1.5997 -0.9764
H 2.8755 2.5641 1.2382
H 1.7893 0.4129 1.1470
H 1.0393 1.3609 2.4201
H -0.8607 1.8822 0.9496
H -0.0088 -0.9413 1.5224
H -1.2399 0.0346 2.2839
H -2.5128 -0.2766 -0.0540
H -2.5266 -1.5225 1.1620

**O=C(COO)CC1CC1, C6H10O3**

Rotational constants (GHz): 4.495, 0.736, 0.697

19
C6H10O3
O 1.5772 0.9647 -0.1479
C 0.9638 0.2115 0.5762
C 1.1229 0.2708 2.0848
O 2.1882 1.0827 2.4945
O 1.8163 2.4428 2.1681
C 0.0085 -0.8350 0.0538
C -0.4014 -0.6127 -1.3723
C -1.6945 -1.2001 -1.8566
C -1.5656 0.2871 -1.6600
H 0.1791 0.6062 2.5268
H 1.3487 -0.7264 2.4691
H 2.0289 2.4405 1.2217
H -0.8685 -0.8663 0.7071
H 0.5050 -1.8041 0.1752
H 0.4143 -0.5760 -2.0790
H -2.2923 -1.7488 -1.1435
H -1.7358 -1.5762 -2.8667
H -2.0775 0.7254 -0.8153
H -1.5174 0.9139 -2.5362